**Molecules in contact, computed (isolated molecules, best geometry found, against the relaxed molecules far apart, machine-learned potential, ±0.1 kcal/mol)**

pair: interaction energy (kcal/mol); closest contact
C[C@@H](S)Cl with trimethylamine (CN(C)C): -6.9; H···N 1.98 Å
FC(F)Cl with dimethylamine (CNC): -5.5; H···N 2.22 Å
O=C([SiH3])[C@@H]1CO1 with methanol (CO): -6.2; O···H 2.03 Å
ethylene (C=C) with [SiH4]: -1.3; H···H 3.21 Å
[SiH3][C@@H]1C=CCC1 with acetonitrile (CC#N): -3.3; H···H 2.37 Å
OB(O)C1CC1 with thiophene (c1ccsc1): -2.2; H···C 2.44 Å
OCCCCBr with acetonitrile (CC#N): -7.2; H···N 2.01 Å
fluoroform (FC(F)F) with fluoroform (FC(F)F): -2.3; H···F 2.57 Å
C[C@@H](Br)C#N with methylamine (CN): -5.8; H···H 2.68 Å
C[SiH2]CCO with acetonitrile (CC#N): -5.7; H···N 2.29 Å
CSCCC=O with hydrogen fluoride (F): -8.7; O···H 1.68 Å
O=C=CC[SiH3] with OC=O: -6.4; O···H 1.93 Å